**Calculated bond dissociation enthalpies (isolated molecules, 298.15 K, some bonds left out, machine-learned potential, ±0.5 kcal/mol)**

O=C(CCc1ccccc1)OO:

| bond | radicals formed | bond dissociation enthalpy (kcal/mol) |
| --- | --- | --- |
| C-H | O=C(CCc1cc[c]cc1)OO + [H] | 113.0 |
| C-H | O=C(CCc1c[c]ccc1)OO + [H] | 112.7 |
| C-H | O=C(CCc1[c]cccc1)OO + [H] | 112.4 |
| C-C | [CH2]CC(=O)OO + [c]1ccccc1 | 103.6 |
| O-H | [O]OC(=O)CCc1ccccc1 + [H] | 97.0 |
| C-H | O=C([CH]Cc1ccccc1)OO + [H] | 94.5 |
| C-H | O=C(C[CH]c1ccccc1)OO + [H] | 89.5 |
| C-O | O=[C]CCc1ccccc1 + [O]O | 82.8 |
| C-C | [CH2]C(=O)OO + [CH2]c1ccccc1 | 74.7 |
| O-O | [O]C(=O)CCc1ccccc1 + [OH] | 46.4 |

O=C(CF)OO:

| bond | radicals formed | bond dissociation enthalpy (kcal/mol) |
| --- | --- | --- |
| C-F | [CH2]C(=O)OO + [F] | 102.5 |
| O-H | [O]OC(=O)CF + [H] | 96.1 |
| C-H | O=C([CH]F)OO + [H] | 93.7 |
| C-O | O=[C]CF + [O]O | 80.1 |
| O-O | [O]C(=O)CF + [OH] | 46.0 |

O=C(CO)OO:

| bond | radicals formed | bond dissociation enthalpy (kcal/mol) |
| --- | --- | --- |
| O-H | [O]CC(=O)OO + [H] | 109.0 |
| O-H | [O]OC(=O)CO + [H] | 96.4 |
| C-O | [CH2]C(=O)OO + [OH] | 88.8 |
| C-H | O=C([CH]O)OO + [H] | 84.4 |
| C-O | O=[C]CO + [O]O | 81.8 |
| O-O | [O]C(=O)CO + [OH] | 46.9 |

O=C(CS)OO:

| bond | radicals formed | bond dissociation enthalpy (kcal/mol) |
| --- | --- | --- |
| O-H | [O]OC(=O)CS + [H] | 97.2 |
| S-H | O=C(C[S])OO + [H] | 88.2 |
| C-H | O=C([CH]S)OO + [H] | 84.3 |
| C-O | O=[C]CS + [O]O | 81.1 |
| C-S | [CH2]C(=O)OO + [SH] | 68.7 |
| O-O | [O]C(=O)CS + [OH] | 45.5 |

O=C(C[N+](=O)[O-])OO:

| bond | radicals formed | bond dissociation enthalpy (kcal/mol) |
| --- | --- | --- |
| C-H | O=C([CH][N+](=O)[O-])OO + [H] | 99.1 |
| O-H | [O]OC(=O)C[N+](=O)[O-] + [H] | 96.5 |
| C-O | O=[C]C[N+](=O)[O-] + [O]O | 79.7 |
| C-N | [CH2]C(=O)OO + O=[N+][O-] | 48.8 |
| O-O | [O]C(=O)C[N+](=O)[O-] + [OH] | 46.4 |

O=C(Cc1ccc(C(F)(F)F)cc1)OO:

| bond | radicals formed | bond dissociation enthalpy (kcal/mol) |
| --- | --- | --- |
| C-F | O=C(Cc1ccc([C](F)F)cc1)OO + [F] | 118.9 |
| C-H | O=C(Cc1c[c]c(C(F)(F)F)cc1)OO + [H] | 114.4 |
| C-H | O=C(Cc1[c]cc(C(F)(F)F)cc1)OO + [H] | 114.0 |
| C-C | O=C(Cc1cc[c]cc1)OO + F[C](F)F | 110.4 |
| C-C | [CH2]C(=O)OO + FC(F)(F)c1cc[c]cc1 | 98.4 |
| O-H | [O]OC(=O)Cc1ccc(C(F)(F)F)cc1 + [H] | 97.1 |
| C-H | O=C([CH]c1ccc(C(F)(F)F)cc1)OO + [H] | 84.7 |
| C-O | O=[C]Cc1ccc(C(F)(F)F)cc1 + [O]O | 82.2 |
| O-O | [O]C(=O)Cc1ccc(C(F)(F)F)cc1 + [OH] | 46.0 |

O=C(Cc1ccccc1)OO:

| bond | radicals formed | bond dissociation enthalpy (kcal/mol) |
| --- | --- | --- |
| C-H | O=C(Cc1cc[c]cc1)OO + [H] | 113.1 |
| C-H | O=C(Cc1[c]cccc1)OO + [H] | 113.0 |
| C-H | O=C(Cc1c[c]ccc1)OO + [H] | 112.9 |
| C-C | [CH2]C(=O)OO + [c]1ccccc1 | 98.4 |
| O-H | [O]OC(=O)Cc1ccccc1 + [H] | 97.0 |
| C-H | O=C([CH]c1ccccc1)OO + [H] | 84.0 |
| C-O | O=[C]Cc1ccccc1 + [O]O | 82.4 |
| O-O | [O]C(=O)Cc1ccccc1 + [OH] | 45.9 |

O=C(Cc1cccs1)OO:

| bond | radicals formed | bond dissociation enthalpy (kcal/mol) |
| --- | --- | --- |
| C-H | O=C(Cc1cc[c]s1)OO + [H] | 117.8 |
| C-H | O=C(Cc1c[c]cs1)OO + [H] | 115.8 |
| C-H | O=C(Cc1[c]ccs1)OO + [H] | 115.8 |
| C-C | [CH2]C(=O)OO + [c]1cccs1 | 102.5 |
| O-H | [O]OC(=O)Cc1cccs1 + [H] | 97.0 |
| C-O | O=[C]Cc1cccs1 + [O]O | 82.0 |
| C-H | O=C([CH]c1cccs1)OO + [H] | 78.8 |
| O-O | [O]C(=O)Cc1cccs1 + [OH] | 45.5 |